## Calculated interaction energies of O=c1cccc[nH]1 (2-pyridone) and Oc1ccccn1 (2-hydroxypyridine), O···H (isolated molecules, molecules kept rigid in the shapes that they have in contact, zero with the same shapes far apart, ±0.1 kcal/mol)

distance (Å)  energy (kcal/mol)
1.26          -4.4
1.46          -17.2
1.66          -19.9
1.86          -18.5
2.06          -15.8
2.36          -11.7
2.66          -8.3
3.16          -4.7
3.66          -2.7
4.66          -1.1
5.66          -0.5
7.66          -0.1